Conformers (calculated, isolated molecules, atoms numbered as in the SMILES, hydrogens last, ±0.1 kcal/mol)

**COC(=O)[C@]1(NC(C)=O)[C@H]([N+](=O)[O-])C[C@H]2C[C@H]21**

conformer	shape	relative energy (kcal/mol)
1	C1-O2-C3-O4 4°; O2-C3-C5-N6 167°; C3-C5-N6-C7 -166°; C5-N6-C7-C8 175°; C5-C10-N11-O12 -159°; hydrogen bond N6-H···O4 2.09 Å	0.00
2	C1-O2-C3-O4 6°; O2-C3-C5-N6 -169°; C3-C5-N6-C7 -165°; C5-N6-C7-C8 169°; C5-C10-N11-O12 85°; hydrogen bond N6-H···O4 2.06 Å	1.61
3	C1-O2-C3-O4 -3°; O2-C3-C5-N6 -15°; C3-C5-N6-C7 -165°; C5-N6-C7-C8 173°; C5-C10-N11-O12 -160°	2.09
4	C1-O2-C3-O4 1°; O2-C3-C5-N6 -159°; C3-C5-N6-C7 61°; C5-N6-C7-C8 -171°; C5-C10-N11-O12 -98°	2.25

**COC(=O)[C@]1(NC(C)=O)[C@H]2C[C@H]2C[C@H]1[N+](=O)[O-]**

conformer	shape	relative energy (kcal/mol)
1	C1-O2-C3-O4 -5°; O2-C3-C5-N6 -34°; C3-C5-N6-C7 -53°; C5-N6-C7-C8 172°; C13-C14-N15-O16 10°; hydrogen bond N6-H···O17 2.01 Å	0.00
2	C1-O2-C3-O4 -4°; O2-C3-C5-N6 -146°; C3-C5-N6-C7 60°; C5-N6-C7-C8 174°; C13-C14-N15-O16 77°	0.17
3	C1-O2-C3-O4 -2°; O2-C3-C5-N6 -30°; C3-C5-N6-C7 -56°; C5-N6-C7-C8 175°; C13-C14-N15-O16 49°; hydrogen bond N6-H···O16 2.05 Å	0.77
4	C1-O2-C3-O4 1°; O2-C3-C5-N6 157°; C3-C5-N6-C7 -59°; C5-N6-C7-C8 171°; C13-C14-N15-O16 52°; hydrogen bond N6-H···O16 2.05 Å	1.47
5	C1-O2-C3-O4 -1°; O2-C3-C5-N6 -174°; C3-C5-N6-C7 154°; C5-N6-C7-C8 -168°; C13-C14-N15-O16 -20°; hydrogen bond N6-H···O4 2.04 Å	1.90

**FC(F)[C@H]1CS1**

conformer	shape	relative energy (kcal/mol)
1	F1-C2-C4-C5 -158°	0.00
2	F1-C2-C4-C5 92°	1.07